Calculated electron affinities of radicals (gas phase, 298.15 K, from a machine-learned potential, ±2 kJ/mol)

radical: anion; electron affinity (kJ/mol)
- O=C(O)[CH]OC(=O)NCC1CC1: O=C(O)[CH-]OC(=O)NCC1CC1; 164
- O=C(O)[CH]OC(=O)NCCl: O=C(O)[CH-]OC(=O)NCCl; 193
- O=C(O)[CH]OC(=O)NCC(F)(F)F: O=C(O)[CH-]OC(=O)NCC(F)(F)F; 195
- O=C(O)COC(=O)[N]CC1CC1: O=C(O)COC(=O)[N-]CC1CC1; 339
- [O]C(=O)COC(=O)NCC1CC1: O=C([O-])COC(=O)NCC1CC1; 372
- O=C(O)COC(=O)[N]CCl: O=C(O)COC(=O)[N-]CCl; 381
- O=C(O)COC(=O)[N]CC(F)(F)F: O=C(O)COC(=O)[N-]CC(F)(F)F; 385
- [O]C(=O)COC(=O)NCC(F)(F)F: O=C([O-])COC(=O)NCC(F)(F)F; 392
- [O]C(=O)COC(=O)NCCl: O=C([O-])COC(=O)NCCl; 413